Bond lengths and angles (computed, isolated molecules, atoms numbered as in the SMILES, hydrogens last)

CC(C)(C)C/C=C/N

bond,length (Å)
C1-C2,1.527
C2-C3,1.525
C2-C4,1.526
C2-C5,1.542
C5-C6,1.497
C6=C7,1.336
C7-N8,1.399
C1-H9,1.092
C1-H10,1.090
C1-H11,1.091
C3-H12,1.091
C3-H13,1.092
C3-H14,1.090
C4-H15,1.091
C4-H16,1.091
C4-H17,1.091
C5-H18,1.094
C5-H19,1.095
C6-H20,1.086
C7-H21,1.084
N8-H22,1.007
N8-H23,1.008

angle,value (degrees)
C1-C2-C3,109.6
C1-C2-C4,109.2
C1-C2-C5,110.3
C3-C2-C4,109.4
C3-C2-C5,110.1
C4-C2-C5,108.1
C2-C5-C6,115.5
C5-C6-C7,123.3
C6-C7-N8,125.9

CC(C)(C)C/C=C/O

bond,length (Å)
C1-C2,1.527
C2-C3,1.527
C2-C4,1.525
C2-C5,1.540
C5-C6,1.498
C6=C7,1.332
C7-O8,1.364
C1-H9,1.091
C1-H10,1.091
C1-H11,1.091
C3-H12,1.092
C3-H13,1.091
C3-H14,1.090
C4-H15,1.091
C4-H16,1.092
C4-H17,1.090
C5-H18,1.094
C5-H19,1.095
C6-H20,1.086
C7-H21,1.081
O8-H22,0.961

angle,value (degrees)
C1-C2-C3,109.1
C1-C2-C4,109.3
C1-C2-C5,108.0
C3-C2-C4,109.6
C3-C2-C5,110.5
C4-C2-C5,110.2
C2-C5-C6,115.5
C5-C6-C7,122.7
C6-C7-O8,126.5